Proton affinities, computed (gas phase, 298.15 K, ±0.02 eV):

**CS(=O)C1COC(=O)C1**

ion formed: atom | proton affinity (eV)
CS(=[OH+])C1COC(=O)C1: O | 8.890
CS(=O)C1COC(=[OH+])C1: O | 8.759

**CS(=O)C1COC(=O)C1C(C)(C)C**

CS(=[OH+])C1COC(=O)C1C(C)(C)C: O | 9.053
CS(=O)C1COC(=[OH+])C1C(C)(C)C: O | 8.862